Vibrations of CC(C)[C@H]1CC[C@@H]1NC(=O)[C@H]1C[C@@](Cl)([N+](=O)[O-])C[C@H]2SCS[C@@H]21, C15H23ClN2O3S2, computed (gas phase, harmonic)

Vibrational wavenumbers, cm⁻¹: 16, 24, 36, 38, 55, 68, 76, 83, 86, 130, 134, 150, 176, 180, 192, 227, 242, 254, 262, 271, 276, 296, 326, 352, 359, 365, 376, 402, 412, 428, 461, 473, 495, 512, 541, 575, 618, 630, 702, 716, 744, 757, 760, 767, 777, 802, 826, 851, 875, 892, 895, 929, 931, 934, 941, 949, 974, 986, 990, 1020, 1034, 1050, 1078, 1095, 1104, 1108, 1112, 1136, 1146, 1159, 1169, 1176, 1209, 1216, 1221, 1231, 1234, 1238, 1254, 1261, 1262, 1272, 1277, 1295, 1300, 1328, 1339, 1351, 1365, 1368, 1372, 1376, 1381, 1399, 1408, 1413, 1426, 1474, 1475, 1487, 1490, 1492, 1506, 1511, 1516, 1523, 1560, 1620, 1736, 3003, 3021, 3028, 3033, 3041, 3050, 3052, 3059, 3063, 3069, 3074, 3076, 3104, 3108, 3108, 3110, 3114, 3126, 3137, 3137, 3141, 3142, 3610
Zero-point energy: 236.7 kcal/mol
Entropy at 298.15 K (vibrations below 60 cm^-1 counted as 60): 681.1 J/(mol K)
Rotational constants (GHz): 0.319, 0.125, 0.107